Bond strengths, calculated (gas phase, 298.15 K, ±0.6 kcal/mol)

**COc1cccc(C(=O)OCN)c1**

bond  radicals formed                                  bond dissociation enthalpy (kcal/mol)
C-H   COc1cc[c]c(C(=O)OCN)c1 + hydrogen atom ([H])     114.6
C-H   COc1[c]c(C(=O)OCN)ccc1 + hydrogen atom ([H])     113.9
C-H   COc1[c]ccc(C(=O)OCN)c1 + hydrogen atom ([H])     113.3
C-H   COc1c[c]cc(C(=O)OCN)c1 + hydrogen atom ([H])     112.8
C-C   COc1c[c]ccc1 + NCO[C]=O                          106.5
N-H   COc1cccc(C(=O)OC[NH])c1 + hydrogen atom ([H])    103.7
C-O   methoxy radical (C[O]) + NCOC(=O)c1c[c]ccc1      101.0
C-O   COc1cccc([C]=O)c1 + NC[O]                        99.6
C-H   [CH2]Oc1cccc(C(=O)OCN)c1 + hydrogen atom ([H])   98.1
C-H   COc1cccc(C(=O)O[CH]N)c1 + hydrogen atom ([H])    96.8
C-N   [CH2]OC(=O)c1cccc(OC)c1 + amino radical ([NH2])  90.4
C-O   COc1cccc(C([O])=O)c1 + [CH2]N                    87.2
C-O   methyl radical ([CH3]) + NCOC(=O)c1cccc([O])c1   65.6

**CS(=O)(=O)CC(=O)c1cccc(Br)c1**

bond  radicals formed                                         bond dissociation enthalpy (kcal/mol)
C-H   CS(=O)(=O)CC(=O)c1cc[c]c(Br)c1 + hydrogen atom ([H])    114.3
C-H   CS(=O)(=O)CC(=O)c1[c]c(Br)ccc1 + hydrogen atom ([H])    113.6
C-H   CS(=O)(=O)CC(=O)c1c[c]cc(Br)c1 + hydrogen atom ([H])    113.3
C-H   CS(=O)(=O)CC(=O)c1[c]ccc(Br)c1 + hydrogen atom ([H])    112.9
C-H   [CH2]S(=O)(=O)CC(=O)c1cccc(Br)c1 + hydrogen atom ([H])  104.7
C-C   CS(=O)(=O)C[C]=O + Brc1c[c]ccc1                         100.2
C-H   CS(=O)(=O)[CH]C(=O)c1cccc(Br)c1 + hydrogen atom ([H])   98.9
C-C   [CH2]S(C)(=O)=O + O=[C]c1cccc(Br)c1                     85.8
C-Br  CS(=O)(=O)CC(=O)c1c[c]ccc1 + bromine atom ([Br])        81.6
C-S   methyl radical ([CH3]) + O=C(C[S](=O)=O)c1cccc(Br)c1    74.4
C-S   C[S](=O)=O + [CH2]C(=O)c1cccc(Br)c1                     64.7

**OC(c1ccccc1)c1ncccc1S**

bond  radicals formed                                   bond dissociation enthalpy (kcal/mol)
C-H   OC(c1ccccc1)c1nc[c]cc1S + hydrogen atom ([H])     113.9
C-H   OC(c1ccccc1)c1ncc[c]c1S + hydrogen atom ([H])     113.1
C-H   OC(c1[c]cccc1)c1ncccc1S + hydrogen atom ([H])     113.0
C-H   OC(c1cc[c]cc1)c1ncccc1S + hydrogen atom ([H])     112.9
C-H   OC(c1c[c]ccc1)c1ncccc1S + hydrogen atom ([H])     112.6
O-H   [O]C(c1ccccc1)c1ncccc1S + hydrogen atom ([H])     108.9
C-H   OC(c1ccccc1)c1n[c]ccc1S + hydrogen atom ([H])     108.8
C-S   OC(c1ccccc1)c1[c]cccn1 + sulfanyl radical ([SH])  88.6
C-C   O[CH]c1ccccc1 + Sc1[c]nccc1                       86.4
C-C   O[CH]c1ncccc1S + phenyl radical ([c]1ccccc1)      83.6
S-H   OC(c1ccccc1)c1ncccc1[S] + hydrogen atom ([H])     82.1
C-O   hydroxyl radical ([OH]) + Sc1cccnc1[CH]c1ccccc1   79.5
C-H   O[C](c1ccccc1)c1ncccc1S + hydrogen atom ([H])     79.2

**COC(=O)C1CC(C2CC2)C(=O)O1**

bond  radicals formed                                      bond dissociation enthalpy (kcal/mol)
C-H   COC(=O)C1CC(C2[CH]C2)C(=O)O1 + hydrogen atom ([H])   109.5
C-H   COC(=O)C1CC([C]2CC2)C(=O)O1 + hydrogen atom ([H])    105.7
C-O   methoxy radical (C[O]) + O=[C]C1CC(C2CC2)C(=O)O1     100.9
C-H   [CH2]OC(=O)C1CC(C2CC2)C(=O)O1 + hydrogen atom ([H])  99.9
C-H   COC(=O)C1[CH]C(C2CC2)C(=O)O1 + hydrogen atom ([H])   99.8
C-C   COC(=O)C1C[CH]C(=O)O1 + [CH]1CC1                     94.4
C-O   methyl radical ([CH3]) + [O]C(=O)C1CC(C2CC2)C(=O)O1  90.0
C-H   COC(=O)[C]1CC(C2CC2)C(=O)O1 + hydrogen atom ([H])    89.2
C-C   CO[C]=O + O=C1O[CH]CC1C1CC1                          89.1
C-H   COC(=O)C1C[C](C2CC2)C(=O)O1 + hydrogen atom ([H])    88.6

**C=CC(SC=CCC#N)C(C)C**

bond  radicals formed                                bond dissociation enthalpy (kcal/mol)
C-H   [CH]=CC(SC=CCC#N)C(C)C + hydrogen atom ([H])   111.5
C-H   C=CC(SC=[C]CC#N)C(C)C + hydrogen atom ([H])    110.2
C-H   C=[C]C(SC=CCC#N)C(C)C + hydrogen atom ([H])    107.7
C-H   C=CC(S[C]=CCC#N)C(C)C + hydrogen atom ([H])    104.4
C-C   [CH2]C=CSC(C=C)C(C)C + [C]#N                   102.8
C-H   [CH2]C(C)C(C=C)SC=CCC#N + hydrogen atom ([H])  101.9
C-H   C=CC(SC=CCC#N)[C](C)C + hydrogen atom ([H])    96.1
C-C   vinyl radical ([CH]=C) + CC(C)[CH]SC=CCC#N     95.2
C-C   [CH]=CSC(C=C)C(C)C + [CH2]C#N                  94.3
C-C   C=CC([CH]C)SC=CCC#N + methyl radical ([CH3])   87.6
C-S   C=CC([S])C(C)C + [CH]=CCC#N                    87.5
C-H   C=C[C](SC=CCC#N)C(C)C + hydrogen atom ([H])    82.9
C-H   C=CC(SC=C[CH]C#N)C(C)C + hydrogen atom ([H])   77.5
C-C   C=C[CH]SC=CCC#N + isopropyl radical (C[CH]C)   71.9
C-S   C=C[CH]C(C)C + N#CCC=C[S]                      54.9

**Oc1ccc(C2CC2)[nH]1**

bond  radicals formed                                bond dissociation enthalpy (kcal/mol)
C-C   Oc1cc[c][nH]1 + [CH]1CC1                       120.4
C-H   Oc1[c]cc(C2CC2)[nH]1 + hydrogen atom ([H])     120.0
C-H   Oc1c[c]c(C2CC2)[nH]1 + hydrogen atom ([H])     119.2
C-O   hydroxyl radical ([OH]) + [c]1ccc(C2CC2)[nH]1  115.3
C-H   Oc1ccc(C2[CH]C2)[nH]1 + hydrogen atom ([H])    109.0
C-H   Oc1ccc([C]2CC2)[nH]1 + hydrogen atom ([H])     94.9
N-H   OC1=CC=C(C2CC2)[N]1 + hydrogen atom ([H])      74.8
O-H   [O]c1ccc(C2CC2)[nH]1 + hydrogen atom ([H])     65.5

**ONC1CCNC(O)C1**

bond  radicals formed                            bond dissociation enthalpy (kcal/mol)
O-H   [O]C1CC(NO)CCN1 + hydrogen atom ([H])      106.7
C-H   ONC1[CH]C(O)NCC1 + hydrogen atom ([H])     102.2
C-H   ONC1[CH]CNC(O)C1 + hydrogen atom ([H])     100.9
N-H   ONC1CC[N]C(O)C1 + hydrogen atom ([H])      95.7
C-H   ON[C]1CCNC(O)C1 + hydrogen atom ([H])      93.9
C-H   ONC1CCN[C](O)C1 + hydrogen atom ([H])      93.5
C-O   ONC1C[CH]NCC1 + hydroxyl radical ([OH])    93.3
C-H   ONC1C[CH]NC(O)C1 + hydrogen atom ([H])     92.3
N-H   O[N]C1CCNC(O)C1 + hydrogen atom ([H])      81.6
O-H   [O]NC1CCNC(O)C1 + hydrogen atom ([H])      75.7
C-N   [NH]O + OC1C[CH]CCN1                       70.7
N-O   hydroxyl radical ([OH]) + [NH]C1CCNC(O)C1  63.8

**COc1cocc1Br**

bond  radicals formed                        bond dissociation enthalpy (kcal/mol)
C-H   COc1co[c]c1Br + hydrogen atom ([H])    121.0
C-H   COc1[c]occ1Br + hydrogen atom ([H])    120.7
C-O   methoxy radical (C[O]) + Brc1[c]coc1   105.9
C-H   [CH2]Oc1cocc1Br + hydrogen atom ([H])  100.0
C-Br  COc1[c]coc1 + bromine atom ([Br])      86.9
C-O   methyl radical ([CH3]) + [O]c1cocc1Br  60.5